Conformers (calculated, gas phase, atoms numbered as in the SMILES, hydrogens last, from a machine-learned potential, ±0.1 kcal/mol)

CP(C)[C@@H](O)CC#N

{"conformer": "1", "shape": "C1-P2-C4-O5 59°; P2-C4-O5-H16 66°; P2-C4-C6-C7 -72°", "delta_e_kcal_per_mol": 0.00}
{"conformer": "2", "shape": "C1-P2-C4-O5 173°; P2-C4-O5-H16 58°; P2-C4-C6-C7 -62°", "delta_e_kcal_per_mol": 0.54}
{"conformer": "3", "shape": "C1-P2-C4-O5 52°; P2-C4-O5-H16 -80°; P2-C4-C6-C7 169°", "delta_e_kcal_per_mol": 1.01}
{"conformer": "4", "shape": "C1-P2-C4-O5 51°; P2-C4-O5-H16 -61°; P2-C4-C6-C7 62°", "delta_e_kcal_per_mol": 1.59}
{"conformer": "5", "shape": "C1-P2-C4-O5 -80°; P2-C4-O5-H16 -54°; P2-C4-C6-C7 170°", "delta_e_kcal_per_mol": 1.76}

CP(C)[C@@H](O)CCCl

{"conformer": "1", "shape": "C1-P2-C4-O5 -46°; P2-C4-O5-H16 -153°; P2-C4-C6-C7 -171°; C4-C6-C7-Cl8 -55°", "delta_e_kcal_per_mol": 0.00}
{"conformer": "2", "shape": "C1-P2-C4-O5 175°; P2-C4-O5-H16 -51°; P2-C4-C6-C7 174°; C4-C6-C7-Cl8 -67°", "delta_e_kcal_per_mol": 0.49}
{"conformer": "3", "shape": "C1-P2-C4-O5 70°; P2-C4-O5-H16 54°; P2-C4-C6-C7 178°; C4-C6-C7-Cl8 177°", "delta_e_kcal_per_mol": 0.72}
{"conformer": "4", "shape": "C1-P2-C4-O5 -50°; P2-C4-O5-H16 60°; P2-C4-C6-C7 173°; C4-C6-C7-Cl8 -67°", "delta_e_kcal_per_mol": 0.83}
{"conformer": "5", "shape": "C1-P2-C4-O5 -51°; P2-C4-O5-H16 66°; P2-C4-C6-C7 170°; C4-C6-C7-Cl8 177°", "delta_e_kcal_per_mol": 1.11}

CP(C)C[C@@H](O)[N+](=O)[O-]

{"conformer": "1", "shape": "C1-P2-C4-C5 -94°; P2-C4-C5-O6 -54°; C4-C5-O6-H19 49°; C4-C5-N7-O8 77°", "delta_e_kcal_per_mol": 0.00}
{"conformer": "2", "shape": "C1-P2-C4-C5 -85°; P2-C4-C5-O6 66°; C4-C5-O6-H19 75°; C4-C5-N7-O8 82°", "delta_e_kcal_per_mol": 0.93}
{"conformer": "3", "shape": "C1-P2-C4-C5 -166°; P2-C4-C5-O6 -57°; C4-C5-O6-H19 149°; C4-C5-N7-O8 -137°; hydrogen bond O6-H···O8 2.01 Å", "delta_e_kcal_per_mol": 1.27}
{"conformer": "4", "shape": "C1-P2-C4-C5 164°; P2-C4-C5-O6 55°; C4-C5-O6-H19 57°; C4-C5-N7-O8 -89°", "delta_e_kcal_per_mol": 1.92}
{"conformer": "5", "shape": "C1-P2-C4-C5 59°; P2-C4-C5-O6 77°; C4-C5-O6-H19 79°; C4-C5-N7-O8 -96°", "delta_e_kcal_per_mol": 2.18}

CP(C)C[C@@H](O)c1ccc(Cl)cc1

{"conformer": "1", "shape": "C1-P2-C4-C5 -92°; P2-C4-C5-O6 -60°; C4-C5-O6-H23 42°; C4-C5-C7-C8 66°", "delta_e_kcal_per_mol": 0.00}
{"conformer": "2", "shape": "C1-P2-C4-C5 -174°; P2-C4-C5-O6 61°; C4-C5-O6-H23 -47°; C4-C5-C7-C8 87°", "delta_e_kcal_per_mol": 0.18}
{"conformer": "3", "shape": "C1-P2-C4-C5 -89°; P2-C4-C5-O6 61°; C4-C5-O6-H23 -178°; C4-C5-C7-C8 -78°", "delta_e_kcal_per_mol": 0.46}
{"conformer": "4", "shape": "C1-P2-C4-C5 -179°; P2-C4-C5-O6 172°; C4-C5-O6-H23 175°; C4-C5-C7-C8 -73°", "delta_e_kcal_per_mol": 1.30}
{"conformer": "5", "shape": "C1-P2-C4-C5 166°; P2-C4-C5-O6 -69°; C4-C5-O6-H23 178°; C4-C5-C7-C8 -92°", "delta_e_kcal_per_mol": 1.47}

CP(C)CCO

{"conformer": "1", "shape": "C1-P2-C4-C5 174°; P2-C4-C5-O6 -64°; C4-C5-O6-H17 51°", "delta_e_kcal_per_mol": 0.00}
{"conformer": "2", "shape": "C1-P2-C4-C5 97°; P2-C4-C5-O6 -54°; C4-C5-O6-H17 77°", "delta_e_kcal_per_mol": 1.06}
{"conformer": "3", "shape": "C1-P2-C4-C5 -179°; P2-C4-C5-O6 -179°; C4-C5-O6-H17 178°", "delta_e_kcal_per_mol": 1.07}
{"conformer": "4", "shape": "C1-P2-C4-C5 -176°; P2-C4-C5-O6 -180°; C4-C5-O6-H17 62°", "delta_e_kcal_per_mol": 1.08}
{"conformer": "5", "shape": "C1-P2-C4-C5 -179°; P2-C4-C5-O6 -177°; C4-C5-O6-H17 -62°", "delta_e_kcal_per_mol": 1.17}

CS(=O)(=O)[C@@H](O)CC(=O)O

{"conformer": "1", "shape": "C1-S2-C5-O6 47°; S2-C5-O6-H15 86°; S2-C5-C7-C8 -75°; C5-C7-C8-O9 -41°; C7-C8-O10-H18 179°; hydrogen bond O6-H···O9 1.86 Å", "delta_e_kcal_per_mol": 0.00}
{"conformer": "2", "shape": "C1-S2-C5-O6 50°; S2-C5-O6-H15 176°; S2-C5-C7-C8 -178°; C5-C7-C8-O9 13°; C7-C8-O10-H18 -178°; hydrogen bond O6-H···O9 2.02 Å", "delta_e_kcal_per_mol": 1.45}
{"conformer": "3", "shape": "C1-S2-C5-O6 75°; S2-C5-O6-H15 46°; S2-C5-C7-C8 82°; C5-C7-C8-O9 30°; C7-C8-O10-H18 -178°; hydrogen bond O6-H···O3 2.23 Å", "delta_e_kcal_per_mol": 1.77}
{"conformer": "4", "shape": "C1-S2-C5-O6 -63°; S2-C5-O6-H15 -61°; S2-C5-C7-C8 162°; C5-C7-C8-O9 -22°; C7-C8-O10-H18 178°", "delta_e_kcal_per_mol": 1.82}
{"conformer": "5", "shape": "C1-S2-C5-O6 136°; S2-C5-O6-H15 -26°; S2-C5-C7-C8 71°; C5-C7-C8-O9 9°; C7-C8-O10-H18 -180°; hydrogen bond O6-H···O4 2.00 Å", "delta_e_kcal_per_mol": 1.86}